Calculated bond lengths and angles (isolated molecules, atoms numbered as in the SMILES, hydrogens last)

COC(=O)COCc1ccc(C#N)cc1:

| bond | length (Å) |
| --- | --- |
| C1-O2 | 1.434 |
| O2-C3 | 1.338 |
| C3=O4 | 1.203 |
| C3-C5 | 1.519 |
| C5-O6 | 1.394 |
| O6-C7 | 1.421 |
| C7-C8 | 1.499 |
| C8:C9 | 1.396 |
| C9:C10 | 1.385 |
| C10:C11 | 1.399 |
| C11-C12 | 1.435 |
| C12#N13 | 1.158 |
| C11:C14 | 1.394 |
| C14:C15 | 1.390 |
| C15:C8 | 1.390 |

| angle | value (degrees) |
| --- | --- |
| C1-O2-C3 | 114.6 |
| O2-C3-O4 | 124.5 |
| O2-C3-C5 | 110.1 |
| O4-C3-C5 | 125.5 |
| C3-C5-O6 | 112.2 |
| C5-O6-C7 | 113.1 |
| O6-C7-C8 | 108.3 |
| C7-C8-C9 | 119.0 |
| C7-C8-C15 | 121.3 |
| C9-C8-C15 | 119.7 |
| C8-C9-C10 | 120.3 |
| C9-C10-C11 | 119.7 |
| C10-C11-C12 | 119.9 |
| C10-C11-C14 | 120.3 |

COC(=O)COCc1ccc(OC)cc1:

| bond | length (Å) |
| --- | --- |
| C1-O2 | 1.432 |
| O2-C3 | 1.343 |
| C3=O4 | 1.202 |
| C3-C5 | 1.516 |
| C5-O6 | 1.395 |
| O6-C7 | 1.427 |
| C7-C8 | 1.503 |
| C8:C9 | 1.400 |
| C9:C10 | 1.381 |
| C10:C11 | 1.399 |
| C11-O12 | 1.359 |
| O12-C13 | 1.414 |
| C11:C14 | 1.390 |
| C14:C15 | 1.397 |
| C15:C8 | 1.386 |

| angle | value (degrees) |
| --- | --- |
| C1-O2-C3 | 114.5 |
| O2-C3-O4 | 124.0 |
| O2-C3-C5 | 109.7 |
| O4-C3-C5 | 126.3 |
| C3-C5-O6 | 113.5 |
| C5-O6-C7 | 114.0 |
| O6-C7-C8 | 112.7 |
| C7-C8-C9 | 120.4 |
| C7-C8-C15 | 121.2 |
| C9-C8-C15 | 118.3 |
| C8-C9-C10 | 120.9 |
| C9-C10-C11 | 120.0 |
| C10-C11-O12 | 115.6 |
| C10-C11-C14 | 119.9 |

COC(=O)COCc1ccncc1:

| bond | length (Å) |
| --- | --- |
| C1-O2 | 1.433 |
| O2-C3 | 1.340 |
| C3=O4 | 1.202 |
| C3-C5 | 1.517 |
| C5-O6 | 1.398 |
| O6-C7 | 1.419 |
| C7-C8 | 1.507 |
| C8:C9 | 1.392 |
| C9:C10 | 1.388 |
| C10:N11 | 1.337 |
| N11:C12 | 1.333 |
| C12:C13 | 1.391 |
| C13:C8 | 1.389 |

| angle | value (degrees) |
| --- | --- |
| C1-O2-C3 | 114.6 |
| O2-C3-O4 | 124.3 |
| O2-C3-C5 | 109.6 |
| O4-C3-C5 | 126.1 |
| C3-C5-O6 | 113.3 |
| C5-O6-C7 | 113.6 |
| O6-C7-C8 | 112.6 |
| C7-C8-C9 | 121.1 |
| C7-C8-C13 | 121.3 |
| C9-C8-C13 | 117.6 |
| C8-C9-C10 | 119.0 |
| C9-C10-N11 | 123.9 |
| C10-N11-C12 | 116.7 |
| N11-C12-C13 | 123.8 |

COCC(=O)O:

| bond | length (Å) |
| --- | --- |
| C1-O2 | 1.414 |
| O2-C3 | 1.407 |
| C3-C4 | 1.517 |
| C4=O5 | 1.197 |
| C4-O6 | 1.337 |

| angle | value (degrees) |
| --- | --- |
| C1-O2-C3 | 112.5 |
| O2-C3-C4 | 109.5 |
| C3-C4-O5 | 122.0 |
| C3-C4-O6 | 115.2 |
| O5-C4-O6 | 122.8 |

COCC(C)C:

| bond | length (Å) |
| --- | --- |
| C1-O2 | 1.407 |
| O2-C3 | 1.410 |
| C3-C4 | 1.515 |
| C4-C5 | 1.523 |
| C4-C6 | 1.522 |

| angle | value (degrees) |
| --- | --- |
| C1-O2-C3 | 111.5 |
| O2-C3-C4 | 109.6 |
| C3-C4-C5 | 109.5 |
| C3-C4-C6 | 111.0 |
| C5-C4-C6 | 111.2 |

COCC=O:

| bond | length (Å) |
| --- | --- |
| C1-O2 | 1.410 |
| O2-C3 | 1.402 |
| C3-C4 | 1.508 |
| C4=O5 | 1.205 |

| angle | value (degrees) |
| --- | --- |
| C1-O2-C3 | 111.8 |
| O2-C3-C4 | 108.1 |
| C3-C4-O5 | 122.9 |